Effects of one substituent (calculated, gas phase, 298.15 K, ±0.02 eV)

**Bond dissociation enthalpy**

substituent,molecule,product,bond dissociation enthalpy (eV)
chloro,CON1CCN(Cl)CC1,CON1[CH]CN(Cl)CC1 + [H],4.143
trifluoromethyl,CON1CCN(C(F)(F)F)CC1,CON1[CH]CN(C(F)(F)F)CC1 + [H],4.150
carbamoyl,CON1CCN(C(N)=O)CC1,CON1[CH]CN(C(N)=O)CC1 + [H],4.152
hydroxy,CON1CCN(O)CC1,CON1[CH]CN(O)CC1 + [H],4.166
formyl,CON1CCN(C=O)CC1,CON1[CH]CN(C=O)CC1 + [H],4.171
mercapto,CON1CCN(S)CC1,CON1[CH]CN(S)CC1 + [H],4.172
methyl,CON1CCN(C)CC1,CON1[CH]CN(C)CC1 + [H],4.176
methylsulfonyl,CON1CCN(S(C)(=O)=O)CC1,CON1[CH]CN(S(C)(=O)=O)CC1 + [H],4.195

**Deprotonation enthalpy**

substituent,molecule,product,deprotonation enthalpy (eV)
hydroxymethyl,CCNC(=O)NCCO,CC[N-]C(=O)NCCO,15.228
ethynyl,C#CCNC(=O)NCC,C#CCNC(=O)[N-]CC,15.480
benzyl,CCNC(=O)NCCc1ccccc1,CC[N-]C(=O)NCCc1ccccc1,15.488
amino,CCNC(=O)NCN,CC[N-]C(=O)NCN,15.501
aminomethyl,CCNC(=O)NCCN,CC[N-]C(=O)NCCN,15.514
tert-butyl,CCNC(=O)NCC(C)(C)C,CC[N-]C(=O)NCC(C)(C)C,15.602
dimethylamino,CCNC(=O)NCN(C)C,CC[N-]C(=O)NCN(C)C,15.624
cyclopropyl,CCNC(=O)NCC1CC1,CC[N-]C(=O)NCC1CC1,15.624

**Proton affinity**

substituent,molecule,product,proton affinity (eV)
cyano,CC(C)(C)C1CN(C#N)CCO1,CC(C)(C)C1C[NH+](C#N)CCO1,8.370
nitro,CC(C)(C)C1CN([N+](=O)[O-])CCO1,CC(C)(C)C1C[NH+]([N+](=O)[O-])CCO1,8.563
fluoro,CC(C)(C)C1CN(F)CCO1,CC(C)(C)C1C[NH+](F)CCO1,9.057
amino,CC(C)(C)C1CN(N)CCO1,CC(C)(C)C1C[NH+](N)CCO1,9.692
acetamido,CC(=O)NN1CCOC(C(C)(C)C)C1,CC(=O)N[NH+]1CCOC(C(C)(C)C)C1,9.720
H,CC(C)(C)C1CNCCO1,CC(C)(C)C1C[NH2+]CCO1,9.744
cyclopropyl,CC(C)(C)C1CN(C2CC2)CCO1,CC(C)(C)C1C[NH+](C2CC2)CCO1,9.916
isopropyl,CC(C)N1CCOC(C(C)(C)C)C1,CC(C)[NH+]1CCOC(C(C)(C)C)C1,10.122